Computed conformers (gas phase, atoms numbered as in the SMILES, hydrogens last, machine-learned potential, ±0.004 eV)

C=CCC(=O)CCc1ccccc1

conformer: shape | energy above the lowest (eV)
1: C1-C2-C3-C4 124°; C2-C3-C4-O5 9°; C3-C4-C6-C7 106°; C4-C6-C7-C8 -61°; C6-C7-C8-C9 -83° | 0.000
2: C1-C2-C3-C4 -114°; C2-C3-C4-O5 -99°; C3-C4-C6-C7 -139°; C4-C6-C7-C8 68°; C6-C7-C8-C9 -94° | 0.001
3: C1-C2-C3-C4 13°; C2-C3-C4-O5 -102°; C3-C4-C6-C7 -159°; C4-C6-C7-C8 71°; C6-C7-C8-C9 79° | 0.006
4: C1-C2-C3-C4 131°; C2-C3-C4-O5 13°; C3-C4-C6-C7 -153°; C4-C6-C7-C8 71°; C6-C7-C8-C9 -94° | 0.019
5: C1-C2-C3-C4 -115°; C2-C3-C4-O5 -89°; C3-C4-C6-C7 -172°; C4-C6-C7-C8 -179°; C6-C7-C8-C9 -91° | 0.030

C=CCC(=O)CS(C)(=O)=O

1: C1-C2-C3-C4 112°; C2-C3-C4-O5 110°; C3-C4-C6-S7 -94°; C4-C6-S7-C8 -68° | 0.000
2: C1-C2-C3-C4 -124°; C2-C3-C4-O5 -7°; C3-C4-C6-S7 -92°; C4-C6-S7-C8 -67° | 0.011
3: C1-C2-C3-C4 -118°; C2-C3-C4-O5 -135°; C3-C4-C6-S7 -111°; C4-C6-S7-C8 -71° | 0.044